Reaction enthalpies from bond strengths, computed (gas phase, 298.15 K, bond dissociation enthalpies in kJ/mol, machine-learned potential, ±2 kJ/mol)

COC(=O)C=CCNC(C)=O + Br -> CC(=O)NCBr + C=CC(=O)OC
Broken: C-C in COC(=O)C=CCNC(C)=O 403.0, Br-H in Br 364.7
Formed: C-Br in CC(=O)NCBr 269.9, C-H in C=CC(=O)OC 470.0
ΔH = 767.7 - 739.9 = 27.8 kJ/mol

NC(=O)c1cscc1N + CCl -> CNC(=O)c1cscc1N + Cl
Broken: N-H in NC(=O)c1cscc1N 462.7, C-Cl in CCl 349.7
Formed: N-C in CNC(=O)c1cscc1N 390.4, H-Cl in Cl 431.1
ΔH = 812.4 - 821.5 = -9.1 kJ/mol

COCC(=O)OCCl + CCl -> COCC(=O)OC(C)Cl + Cl
Broken: C-H in COCC(=O)OCCl 410.0, C-Cl in CCl 349.7
Formed: C-C in COCC(=O)OC(C)Cl 380.2, H-Cl in Cl 431.1
ΔH = 759.7 - 811.3 = -51.6 kJ/mol